Isomers, calculated (gas phase, 298.15 K)

**C13H13N3O3 (±3 kJ/mol)**

{"isomer": "CC(=O)c1cncc(CC(=O)c2ccn(CO)n2)c1", "delta_h_relative_to_the_lowest_isomer_listed_kj_per_mol": 0}
{"isomer": "CC(C)c1cnc(CC(=O)c2nnco2)cc1C=O", "delta_h_relative_to_the_lowest_isomer_listed_kj_per_mol": 63}
{"isomer": "N#Cc1ccc2c(c1)N(CCO)[C@@H](C=O)[C@@H]2/C=N\\O", "delta_h_relative_to_the_lowest_isomer_listed_kj_per_mol": 163}

**C20H31N (±1.3 kJ/mol)**

{"isomer": "C(#C[C@@]12CCC[C@@H]1CCCCN2)[C@@]12CCCC[C@@H]1CCC2", "delta_h_relative_to_the_lowest_isomer_listed_kj_per_mol": 0}
{"isomer": "C(#C[C@@]12CCC[C@@H]1CCCCN2)[C@]12CCCC[C@H]1CCC2", "delta_h_relative_to_the_lowest_isomer_listed_kj_per_mol": 1}
{"isomer": "C(#C[C@@]12CCC[C@@H]1CCCCN2)[C@]12CCCC[C@@H]1CCC2", "delta_h_relative_to_the_lowest_isomer_listed_kj_per_mol": 4}
{"isomer": "C(#C[C@@]12CCC[C@@H]1CCCCN2)[C@@]12CCCC[C@H]1CCC2", "delta_h_relative_to_the_lowest_isomer_listed_kj_per_mol": 12}

**C4H6ClNO (±1.4 kJ/mol)**

{"isomer": "NC(=O)[C@@H]1C[C@H]1Cl", "delta_h_relative_to_the_lowest_isomer_listed_kj_per_mol": 0}
{"isomer": "O=CN1C[C@@H]1CCl", "delta_h_relative_to_the_lowest_isomer_listed_kj_per_mol": 93}
{"isomer": "Cl[N@@]1C[C@@H]1[C@H]1CO1", "delta_h_relative_to_the_lowest_isomer_listed_kj_per_mol": 309}

**C9H12O (±0.8 kJ/mol)**

{"isomer": "C=C/C=C(\\CC)C(=O)C=C", "delta_h_relative_to_the_lowest_isomer_listed_kj_per_mol": 0}
{"isomer": "C=C/C=C(/CC)C(=O)C=C", "delta_h_relative_to_the_lowest_isomer_listed_kj_per_mol": 9}